Calculated effects of one substituent (gas phase, 298.15 K, ±0.02 eV):

Bond dissociation enthalpy:

substituent: molecule, product, bond dissociation enthalpy (eV)
formyl: O=CC(O)C(=O)CF, O=C[CH]O + O=[C]CF, 2.734
2-thienyl: O=C(CF)C(O)c1cccs1, O=[C]CF + O[CH]c1cccs1, 2.998
carbamoyl: NC(=O)C(O)C(=O)CF, NC(=O)[CH]O + O=[C]CF, 3.125
methoxymethyl: COCC(O)C(=O)CF, COC[CH]O + O=[C]CF, 3.497
phenoxy: O=C(CF)C(O)Oc1ccccc1, O=[C]CF + O[CH]Oc1ccccc1, 3.534
H: O=C(CO)CF, O=[C]CF + [CH2]O, 3.615

aminomethyl: CS(=O)(=O)c1cccc(S(=O)(=O)NCCN)c1, CS(=O)(=O)c1c[c]cc(S(=O)(=O)NCCN)c1 + [H], 4.875
vinyl: C=CCNS(=O)(=O)c1cccc(S(C)(=O)=O)c1, C=CCNS(=O)(=O)c1c[c]cc(S(C)(=O)=O)c1 + [H], 4.909
methyl: CCNS(=O)(=O)c1cccc(S(C)(=O)=O)c1, CCNS(=O)(=O)c1c[c]cc(S(C)(=O)=O)c1 + [H], 4.922
dimethylamino: CN(C)CNS(=O)(=O)c1cccc(S(C)(=O)=O)c1, CN(C)CNS(=O)(=O)c1c[c]cc(S(C)(=O)=O)c1 + [H], 4.923
isopropyl: CC(C)CNS(=O)(=O)c1cccc(S(C)(=O)=O)c1, CC(C)CNS(=O)(=O)c1c[c]cc(S(C)(=O)=O)c1 + [H], 4.925
ethyl: CCCNS(=O)(=O)c1cccc(S(C)(=O)=O)c1, CCCNS(=O)(=O)c1c[c]cc(S(C)(=O)=O)c1 + [H], 4.926
cyclopropyl: CS(=O)(=O)c1cccc(S(=O)(=O)NCC2CC2)c1, CS(=O)(=O)c1c[c]cc(S(=O)(=O)NCC2CC2)c1 + [H], 4.927
H: CNS(=O)(=O)c1cccc(S(C)(=O)=O)c1, CNS(=O)(=O)c1c[c]cc(S(C)(=O)=O)c1 + [H], 4.928
methoxy: COCNS(=O)(=O)c1cccc(S(C)(=O)=O)c1, COCNS(=O)(=O)c1c[c]cc(S(C)(=O)=O)c1 + [H], 4.928
methylthio: CSCNS(=O)(=O)c1cccc(S(C)(=O)=O)c1, CSCNS(=O)(=O)c1c[c]cc(S(C)(=O)=O)c1 + [H], 4.929
amino: CS(=O)(=O)c1cccc(S(=O)(=O)NCN)c1, CS(=O)(=O)c1c[c]cc(S(=O)(=O)NCN)c1 + [H], 4.929
mercapto: CS(=O)(=O)c1cccc(S(=O)(=O)NCS)c1, CS(=O)(=O)c1c[c]cc(S(=O)(=O)NCS)c1 + [H], 4.931
acetyl: CC(=O)CNS(=O)(=O)c1cccc(S(C)(=O)=O)c1, CC(=O)CNS(=O)(=O)c1c[c]cc(S(C)(=O)=O)c1 + [H], 4.932
formyl: CS(=O)(=O)c1cccc(S(=O)(=O)NCC=O)c1, CS(=O)(=O)c1c[c]cc(S(=O)(=O)NCC=O)c1 + [H], 4.932
cyano: CS(=O)(=O)c1cccc(S(=O)(=O)NCC#N)c1, CS(=O)(=O)c1c[c]cc(S(=O)(=O)NCC#N)c1 + [H], 4.934
hydroxy: CS(=O)(=O)c1cccc(S(=O)(=O)NCO)c1, CS(=O)(=O)c1c[c]cc(S(=O)(=O)NCO)c1 + [H], 4.934
bromo: CS(=O)(=O)c1cccc(S(=O)(=O)NCBr)c1, CS(=O)(=O)c1c[c]cc(S(=O)(=O)NCBr)c1 + [H], 4.934
fluoro: CS(=O)(=O)c1cccc(S(=O)(=O)NCF)c1, CS(=O)(=O)c1c[c]cc(S(=O)(=O)NCF)c1 + [H], 4.935
carbamoyl: CS(=O)(=O)c1cccc(S(=O)(=O)NCC(N)=O)c1, CS(=O)(=O)c1c[c]cc(S(=O)(=O)NCC(N)=O)c1 + [H], 4.937
carboxy: CS(=O)(=O)c1cccc(S(=O)(=O)NCC(=O)O)c1, CS(=O)(=O)c1c[c]cc(S(=O)(=O)NCC(=O)O)c1 + [H], 4.939

Proton affinity:

substituent: molecule, product, proton affinity (eV)
trifluoromethoxy: COP(OC)OCOC(F)(F)F, COP(OC)[OH+]COC(F)(F)F, 8.340
bromo: COP(OC)OCBr, COP(OC)[OH+]CBr, 8.363
4-cyanophenyl: COP(OC)OCc1ccc(C#N)cc1, COP(OC)[OH+]Cc1ccc(C#N)cc1, 8.405
4-nitrophenyl: COP(OC)OCc1ccc([N+](=O)[O-])cc1, COP(OC)[OH+]Cc1ccc([N+](=O)[O-])cc1, 8.492
fluoromethyl: COP(OC)OCCF, COP(OC)[OH+]CCF, 8.594
silyl: COP(OC)OC[SiH3], COP(OC)[OH+]C[SiH3], 8.611
formyl: COP(OC)OCC=O, COP(OC)[OH+]CC=O, 8.634
methyl: CCOP(OC)OC, CC[OH+]P(OC)OC, 8.674
2-furyl: COP(OC)OCc1ccco1, COP(OC)[OH+]Cc1ccco1, 8.674
dimethylphosphino: COP(OC)OCP(C)C, COP(OC)[OH+]CP(C)C, 8.675
isopropenyl: C=C(C)COP(OC)OC, C=C(C)C[OH+]P(OC)OC, 8.677
carboxy: COP(OC)OCC(=O)O, COP(OC)[OH+]CC(=O)O, 8.685
4-fluorophenyl: COP(OC)OCc1ccc(F)cc1, COP(OC)[OH+]Cc1ccc(F)cc1, 8.701
isopropyl: COP(OC)OCC(C)C, COP(OC)[OH+]CC(C)C, 8.720
cyclopropyl: COP(OC)OCC1CC1, COP(OC)[OH+]CC1CC1, 8.739
tert-butyl: COP(OC)OCC(C)(C)C, COP(OC)[OH+]CC(C)(C)C, 8.755
acetyl: COP(OC)OCC(C)=O, COP(OC)[OH+]CC(C)=O, 8.833
methoxymethyl: COCCOP(OC)OC, COCC[OH+]P(OC)OC, 8.880
benzyl: COP(OC)OCCc1ccccc1, COP(OC)[OH+]CCc1ccccc1, 8.881
2-hydroxyethyl: COP(OC)OCCCO, COP(OC)[OH+]CCCO, 9.201